## Calculated geometry (gas phase, Å, at the energy minimum)

22
C8H11NO2
C 0.4067 0.1541 -2.5527
H 2.7805 -0.9025 -0.7335
C -0.1605 0.4168 1.7786
H -1.9371 1.0327 -0.4536
H 0.1531 0.4830 -3.5441
O -1.0723 0.3288 2.5698
C 1.8075 -0.5827 -1.0615
N -0.6986 -1.8490 1.0916
H 1.6551 1.5291 1.4871
H 0.3484 2.4049 2.3407
H 1.2646 -1.0743 1.4804
C -0.3212 0.0045 -1.4199
H -2.2911 -0.6231 -0.9020
C 0.5815 1.7035 1.5461
O 1.7096 -0.1995 -2.3589
H -0.2911 -2.7613 0.9500
C 0.3106 -0.8102 0.9954
C 0.6109 -0.4823 -0.4328
H -1.1332 -1.8125 2.0052
H -2.2262 0.6389 -2.1471
C -1.7744 0.2785 -1.2250
H 0.2771 2.1228 0.5864
SMILES: CC(=O)[C@@H](N)c1cocc1C

14
C4H7N3
H 0.4353 -0.6108 1.4892
C 1.9789 0.3984 0.2973
H 2.2639 0.9150 1.2137
N 1.6503 1.4400 -0.7071
H -2.0014 0.9853 -1.1193
H 2.8255 -0.1838 -0.0520
N 0.4200 1.4804 -0.8887
H -1.7369 -1.6059 0.5437
C 0.6873 -0.3956 0.4545
H 0.6809 -1.3274 -0.1189
C -2.1936 -0.8647 -0.0949
C -1.5468 0.2361 -0.4882
N -0.2503 0.5528 -0.1224
H -3.2130 -1.0199 -0.4069
SMILES: C=CN1CCN=N1

29
C12H14O3
H -0.9401 0.6763 5.4049
C 0.2845 0.3433 1.3827
C 1.3255 0.2411 -3.1005
H 3.5856 0.3559 -5.3870
H 1.2281 0.5502 0.8941
H 1.1529 0.2253 3.3332
C 0.2397 0.1586 2.7555
C 2.9360 0.8539 -4.6763
H 0.8948 -1.8783 -2.8945
O 2.1899 -0.1877 -4.0446
C -0.2924 -0.8244 -1.5408
H -0.1699 -0.8962 5.2466
O -0.8530 -1.9840 -1.1232
C 0.6321 -0.9034 -2.5129
C -1.0048 -0.2885 4.9011
H -1.8155 0.6084 -1.2765
H -1.9297 -0.7678 5.2154
H -1.3394 -1.8156 -0.3079
H 3.5198 1.4026 -3.9417
C -0.8124 0.4232 -0.8834
C -0.8802 0.2662 0.6148
O 1.2015 1.4155 -2.8283
H -0.1841 1.2595 -1.1728
C -2.1228 -0.1962 2.6430
C -0.9657 -0.1148 3.4093
H 2.2692 1.5456 -5.1850
H -2.9990 -0.0570 0.6873
H -3.0687 -0.4049 3.1257
C -2.0819 -0.0066 1.2620
SMILES: COC(=O)/C=C(/O)Cc1ccc(C)cc1

33
C12H10F2N4O4S
C -2.8299 -0.5877 -0.3064
H -0.7290 -2.3736 0.1381
N 1.3885 -2.1649 1.8835
H 3.5162 1.3010 0.5532
C 0.3943 -1.2674 1.5571
C -4.4905 0.3278 -1.6590
N 1.2802 0.1405 -1.6648
H 1.5987 -1.5025 -2.8621
F -5.3586 0.8833 -0.8055
N 2.3453 -1.5773 2.4433
O 2.0267 -0.1830 2.5327
N 3.2462 -1.2117 -1.6684
S -1.5501 1.0882 1.3519
H -0.8085 -0.0668 -0.6343
C 2.0317 -0.8776 -2.0922
C 3.0909 0.6761 -0.2177
H -4.7778 -0.6991 -1.8569
C -1.4345 -0.3484 0.2148
O 0.9456 2.2314 1.1629
C 1.8189 0.9197 -0.7219
H 0.1002 1.7120 2.8785
H 1.4230 3.0137 -0.6083
H 4.7509 -0.6874 -0.3616
H -1.6142 -1.9828 1.6064
C -0.8887 -1.5989 0.8890
H -0.0228 2.0013 -0.6593
C 0.8258 -0.0536 1.9659
O -3.5149 -1.5370 -0.0579
O -3.2090 0.4276 -1.1306
C 3.7658 -0.4231 -0.7219
F -4.4877 1.0488 -2.7788
C 0.9843 2.0844 -0.2484
C 0.1831 1.2869 1.8786
SMILES: O=C(OC(F)F)[C@@H]1Cc2nnoc2[C@@H](OCc2ccncn2)S1

23
C6H14N2O
H -1.2484 -2.7944 2.6497
H -1.8584 -1.2529 0.6652
H 0.9864 2.6290 -3.0396
H -2.3980 0.1915 -1.1544
C 0.7141 0.8825 -0.1891
H 2.3470 1.8756 -1.1522
H -0.0517 -1.7376 3.3763
H 0.3621 3.1657 -1.6421
C 1.3968 1.4138 -1.4409
H -0.1909 -0.7594 -1.2032
H -1.3599 1.3414 -1.6787
H 1.4580 0.3168 0.3728
H 0.4532 -3.3234 2.7497
H -1.0398 -0.0618 1.6325
H 0.3858 1.7173 0.4387
C 0.0763 -1.8456 1.2503
H 1.6353 0.5743 -2.0959
C -0.8871 -0.7671 0.8103
N 0.5286 2.3302 -2.1892
O 1.0201 -2.1926 0.5726
C -0.4884 -0.0185 -0.4512
C -0.2076 -2.4774 2.5899
N -1.6336 0.7925 -0.8716
SMILES: CC(=O)C[C@@H](N)CCN

20
C7H9NO3
H 2.5471 -2.8571 -1.5481
H -2.8636 1.4153 0.8667
O -0.6008 2.0787 -1.1236
H -0.7778 -1.4447 1.0232
C 0.8937 -1.5187 -0.1094
C -1.0254 0.9758 1.8155
H 0.8701 -2.6006 -0.0523
C -0.9464 0.8586 -0.6815
O 3.5072 -1.3616 -2.4967
C -0.2319 0.5170 0.6205
H -2.7979 1.6709 2.6933
N 0.0157 -0.8994 0.7322
O -1.7374 0.1454 -1.2349
C -2.2944 1.3741 1.7855
H -1.1046 2.2376 -1.9323
H 1.8546 0.1413 -1.0755
C 2.6728 -1.7694 -1.7141
H -0.4872 0.9320 2.7538
C 1.7774 -0.9288 -0.9421
H 0.7289 1.0337 0.6198
SMILES: C=C[C@@H](N/C=C/C=O)C(=O)O